Electron affinities of radicals, calculated (isolated molecules, 298.15 K, ±2 kJ/mol)

radical: anion; electron affinity (kJ/mol)
CCC1CCN([S])C1: CCC1CCN([S-])C1; 119
CCN1CC[C](C#N)C1: CCN1CC[C-](C#N)C1; 122
CCN1CC[C](C(=O)OC)C1: CCN1CC[C-](C(=O)OC)C1; 141
CCN1CC[C](C(C)=O)C1: CCN1CC[C-](C(C)=O)C1; 150
CCN1CC[C](C(=O)O)C1: CCN1CC[C-](C(=O)O)C1; 152
[CH2]C(=O)C1CCN(CC)C1: [CH2-]C(=O)C1CCN(CC)C1; 193
[CH2]S(=O)(=O)N1CCC(CC)C1: [CH2-]S(=O)(=O)N1CCC(CC)C1; 210
CCN1CCC(C([O])=O)C1: CCN1CCC(C(=O)[O-])C1; 334